## Computed conformers of COC(=O)/C=C(\CCl)C1CC1 (isolated molecules, atoms numbered as in the SMILES, hydrogens last, from a machine-learned potential, ±0.4 kJ/mol)

| conformer | shape | ΔE (kJ/mol) |
| --- | --- | --- |
| 1 | C1-O2-C3-O4 0°; O2-C3-C5-C6 172°; C5-C6-C7-Cl8 -114°; C5-C6-C9-C10 -90° | 0.00 |
| 2 | C1-O2-C3-O4 0°; O2-C3-C5-C6 -179°; C5-C6-C7-Cl8 118°; C5-C6-C9-C10 -35° | 0.62 |
| 3 | C1-O2-C3-O4 0°; O2-C3-C5-C6 173°; C5-C6-C7-Cl8 -116°; C5-C6-C9-C10 65° | 1.48 |
| 4 | C1-O2-C3-O4 -1°; O2-C3-C5-C6 5°; C5-C6-C7-Cl8 -103°; C5-C6-C9-C10 -20° | 8.28 |